**Tautomeric equilibria (computed, gas phase, 298.15 K, machine-learned potential, ±1.2 kJ/mol)**

tautomer A: tautomer B | ΔH (A to B) (kJ/mol) | ΔG (A to B) (kJ/mol) | B at equilibrium (%)
- Oc1cnc[nH]1: O=C1CN=CN1 | -39.2 | -38.6 | >99
- Oc1cnc[nH]1: O=C1CNC=N1 | -15.5 | -15.6 | >99
- Oc1cnc[nH]1: Oc1c[nH]cn1 | -21.0 | -19.6 | >99
- Oc1cnc[nH]1: OC1=NC=NC1 | 7.8 | 9.7 | 2
- Sc1cnc[nH]1: SC1=NC=NC1 | 46.7 | 47.1 | <1
- Sc1cnc[nH]1: S=C1CNC=N1 | 47.0 | 46.3 | <1
- Sc1cnc[nH]1: S=C1CN=CN1 | 16.4 | 17.5 | <1
- c1ncc(C2CO2)[nH]1: c1nc(C2CO2)c[nH]1 | -1.2 | -1.5 | 65